Calculated bond strengths of CC(=O)CCC(=O)C=CO (isolated molecules, 298.15 K, some bonds left out, ±2 kJ/mol):

bond: radicals formed | bond dissociation enthalpy (kJ/mol)
- C-C: [CH2]C(C)=O + [CH2]C(=O)C=CO | 334.5
- C-C: C[C]=O + [CH2]CC(=O)C=CO | 356.6
- C-C: [CH3] + O=[C]CCC(=O)C=CO | 359.6
- C-C: [CH2]CC(C)=O + O=[C]C=CO | 376.0
- C-H: CC(=O)C[CH]C(=O)C=CO + [H] | 387.8
- C-H: CC(=O)[CH]CC(=O)C=CO + [H] | 390.9
- O-H: CC(=O)CCC(=O)C=C[O] + [H] | 394.5
- C-H: [CH2]C(=O)CCC(=O)C=CO + [H] | 405.0
- C-C: CC(=O)CC[C]=O + [CH]=CO | 454.6
- C-H: CC(=O)CCC(=O)[C]=CO + [H] | 487.0
- C-O: [CH]=CC(=O)CCC(C)=O + [OH] | 499.3